**AlCl3 clusters by size (errors not measured), computed**

| units | shape | neighbours per atom | binding energy per unit, from single units (kcal/mol) |
| --- | --- | --- | --- |
| 2 | compact | 2.0 | 15.8 |
| 3 | compact | 2.0 | 16.9 |
| 4 | compact | 2.0 | 17.6 |